Isomers, computed (gas phase, 298.15 K)

**C13H20ClN5O2S (±0.9 kcal/mol)**

| isomer | enthalpy above the lowest of these (kcal/mol) |
| --- | --- |
| COC(=O)[C@]1(Cl)CN(CN(C)C)CS[C@@H]1Nc1cnccn1 | 0.0 |
| NN[C@H]1C[C@](N)(NS(=O)(=O)c2cccc(Cl)c2)[C@@H]2CCN[C@H]12 | 7.3 |

**C6H5BrO2 (±0.19 kcal/mol)**

| isomer | enthalpy above the lowest of these (kcal/mol) |
| --- | --- |
| C#C/C=C/C(=O)OCBr | 0.0 |
| C#C/C=C\C(=O)OCBr | 4.3 |

**C6H6ClN3O4 (±0.6 kcal/mol)**

| isomer | enthalpy above the lowest of these (kcal/mol) |
| --- | --- |
| COC(=O)[C@](Cl)(C(=O)O)c1ncn[nH]1 | 0.0 |
| O=[N+]([O-])c1nc(Cl)c([C@H](O)[C@H]2CO2)[nH]1 | 99.9 |
| O=[N+]([O-])[C@H]1N[C@H](Cl)c2oncc2[C@@H]1O | 100.6 |

**C12H22OP2 (±0.2 kcal/mol)**

| isomer | enthalpy above the lowest of these (kcal/mol) |
| --- | --- |
| CP(C)C[P@](C)[C@H]1C[C@H]2O[C@]23CCC[C@H]13 | 0.0 |
| CP(C)C[P@](C)[C@H]1C[C@H]2O[C@]23CCC[C@@H]13 | 6.2 |